## Isomers, computed (isolated molecules, 298.15 K)

### C5H10O2S (±0.4 kcal/mol)

isomer	ΔH relative to the lowest isomer listed (kcal/mol)
CS[C@H](O)CC(C)=O	0.0
CC[C@H](O)C(=O)CS	1.2
CSCC(=O)[C@H](C)O	1.7
CSCC(=O)CCO	3.5
C=CCC(O)(O)CS	4.1
CC/C(O)=C/[S@](C)=O	19.1
C=CC[C@](O)(S)OC	19.6
CO/C(C)=C/[S@](C)=O	35.7

### C13H13ClF2 (±0.3 kcal/mol)

isomer	ΔH relative to the lowest isomer listed (kcal/mol)
FC(F)[C@H]1CCC=C[C@@H]1c1ccc(Cl)cc1	0.0
FC(F)[C@H]1CCC=C[C@H]1c1ccc(Cl)cc1	0.6

### C16H17NO (±0.3 kcal/mol)

isomer	ΔH relative to the lowest isomer listed (kcal/mol)
C=C[C@H](Cc1ccccc1)N/C=C\c1ccco1	0.0
C=C[C@H](Cc1ccccc1)N/C=C/c1ccco1	2.2

### C10H20N2O (±0.2 kcal/mol)

isomer	ΔH relative to the lowest isomer listed (kcal/mol)
CO/C(CC1CCC1)=N/CN(C)C	0.0
CO/C(CC1CCC1)=N\CN(C)C	3.3

### C5H10ClN (±0.17 kcal/mol)

isomer	ΔH relative to the lowest isomer listed (kcal/mol)
CN(C)/C=C/CCl	0.0
CN(C)/C=C\CCl	4.0

### C14H17FN6O (±0.9 kcal/mol)

isomer	ΔH relative to the lowest isomer listed (kcal/mol)
CN(c1ncccc1F)c1nc2c(n1/C=N/O)CCCCN2	0.0
C#C[C@]1(F)CN[C@H]2CCN[C@@]2([C@@H](C#Cn2cnnn2)CO)C1	83.5